Deprotonation enthalpies of CC(=O)C1CCC(C(F)(F)F)CC1C(C)(C)C (computed, gas phase, 298.15 K, machine-learned potential, ±0.03 eV):

ion formed,atom,deprotonation enthalpy (eV)
[CH2-]C(=O)C1CCC(C(F)(F)F)CC1C(C)(C)C,C,15.499
CC(=O)[C-]1CCC(C(F)(F)F)CC1C(C)(C)C,C,15.626